# Acidities of CC(=O)Nc1ccnc(-c2ccccc2)c1 (computed, gas phase, 298.15 K, machine-learned potential, ±3 kJ/mol)

| ion formed | atom | deprotonation enthalpy (kJ/mol) |
| --- | --- | --- |
| CC(=O)[N-]c1ccnc(-c2ccccc2)c1 | N | 1421 |
| [CH2-]C(=O)Nc1ccnc(-c2ccccc2)c1 | C | 1501 |